Acidities, computed (isolated molecules, 298.15 K, ±2 kJ/mol)

OB(O)C1=CC(C(F)(F)F)C1

{"ion_formed": "[O-]B(O)C1=CC(C(F)(F)F)C1", "atom": "O", "deprotonation_enthalpy_kj_per_mol": 1461}

CC(=O)NCPCCl

{"ion_formed": "CC(=O)[N-]CPCCl", "atom": "N", "deprotonation_enthalpy_kj_per_mol": 1456}
{"ion_formed": "[CH2-]C(=O)NCPCCl", "atom": "C", "deprotonation_enthalpy_kj_per_mol": 1533}

CC(=O)OCNC(=O)OCN

{"ion_formed": "CC(=O)OC[N-]C(=O)OCN", "atom": "N", "deprotonation_enthalpy_kj_per_mol": 1479}
{"ion_formed": "[CH2-]C(=O)OCNC(=O)OCN", "atom": "C", "deprotonation_enthalpy_kj_per_mol": 1518}

CCc1cc(C)[nH]n1

{"ion_formed": "CCc1cc(C)[n-]n1", "atom": "N", "deprotonation_enthalpy_kj_per_mol": 1488}

COc1ccc(C=NOC(C)=O)cc1

{"ion_formed": "[CH2-]C(=O)ON=Cc1ccc(OC)cc1", "atom": "C", "deprotonation_enthalpy_kj_per_mol": 1532}

CCc1cc(OC(C)=O)n[nH]1

{"ion_formed": "CCc1cc(OC(C)=O)n[n-]1", "atom": "N", "deprotonation_enthalpy_kj_per_mol": 1438}
{"ion_formed": "[CH2-]C(=O)Oc1cc(CC)[nH]n1", "atom": "C", "deprotonation_enthalpy_kj_per_mol": 1529}

CN(C(=O)O)c1ccc(Cl)cc1

{"ion_formed": "CN(C(=O)[O-])c1ccc(Cl)cc1", "atom": "O", "deprotonation_enthalpy_kj_per_mol": 1391}